Calculated forces (±0.009 eV/Å), one bond to hydrogen stretched or pressed. Atoms in the order of the SMILES, hydrogens last

molecule,bond,relaxed length (Å),length (Å),"force on H, away from its neighbour (eV/Å)",energy above the relaxed shape (eV)
C#CC/C(=N\CCC(C)=O)OC,C12–H23,1.085,1.193,-2.735,0.165